Calculated electron affinities of radicals (gas phase, 298.15 K, machine-learned potential, ±0.5 kcal/mol)

radical,anion,electron affinity (kcal/mol)
C=CCC=C[N]CC=C,C=CCC=C[N-]CC=C,32.1
CN(C)c1ccc([O])cn1,CN(C)c1ccc([O-])cn1,46.8
N#Cc1ccc(C=C=Cc2ccc([NH])cc2)cc1,N#Cc1ccc(C=C=Cc2ccc([NH-])cc2)cc1,49.7
N#C[CH]c1ccc(CF)s1,N#C[CH-]c1ccc(CF)s1,50.0
[CH2]C(=O)OCNC(=O)C(N)C=O,[CH2-]C(=O)OCNC(=O)C(N)C=O,51.6
CC(=O)OCNC(=O)[C](N)C=O,CC(=O)OCNC(=O)[C-](N)C=O,52.0
[C]#Cc1cncc(C(C)(C)C)c1,[C-]#Cc1cncc(C(C)(C)C)c1,77.5
[O]C(=O)c1csc(C2CC2)n1,O=C([O-])c1csc(C2CC2)n1,82.7
CC(=O)OC[N]C(=O)C(N)C=O,CC(=O)OC[N-]C(=O)C(N)C=O,84.9